**Bond dissociation enthalpy by substituent (calculated, gas phase, 298.15 K, machine-learned potential, ±3 kJ/mol)**

substituent: molecule | product | bond dissociation enthalpy (kJ/mol)
4-cyanophenyl: COC(O)(O)Cc1ccc(C#N)cc1 | COC(O)(O)[CH]c1ccc(C#N)cc1 + [H] | 383.8
phenyl: COC(O)(O)Cc1ccccc1 | COC(O)(O)[CH]c1ccccc1 + [H] | 389.1
formyl: COC(O)(O)CC=O | COC(O)(O)[CH]C=O + [H] | 397.0
acetyl: COC(O)(O)CC(C)=O | COC(O)(O)[CH]C(C)=O + [H] | 403.8
acetamido: COC(O)(O)CNC(C)=O | COC(O)(O)[CH]NC(C)=O + [H] | 409.6
H: COC(C)(O)O | [CH2]C(O)(O)OC + [H] | 435.3

carbamoyl: CS(=O)(=O)CC(=O)Nc1cccc(C(N)=O)c1 | CS(=O)(=O)CC(=O)Nc1[c]c(C(N)=O)ccc1 + [H] | 462.1
dimethylamino: CN(C)c1cccc(NC(=O)CS(C)(=O)=O)c1 | CN(C)c1[c]c(NC(=O)CS(C)(=O)=O)ccc1 + [H] | 466.3
tert-butyl: CC(C)(C)c1cccc(NC(=O)CS(C)(=O)=O)c1 | CC(C)(C)c1[c]c(NC(=O)CS(C)(=O)=O)ccc1 + [H] | 467.7
methylthio: CSc1cccc(NC(=O)CS(C)(=O)=O)c1 | CSc1[c]c(NC(=O)CS(C)(=O)=O)ccc1 + [H] | 469.6
acetyl: CC(=O)c1cccc(NC(=O)CS(C)(=O)=O)c1 | CC(=O)c1[c]c(NC(=O)CS(C)(=O)=O)ccc1 + [H] | 469.6
isopropyl: CC(C)c1cccc(NC(=O)CS(C)(=O)=O)c1 | CC(C)c1[c]c(NC(=O)CS(C)(=O)=O)ccc1 + [H] | 470.7
vinyl: C=Cc1cccc(NC(=O)CS(C)(=O)=O)c1 | C=Cc1[c]c(NC(=O)CS(C)(=O)=O)ccc1 + [H] | 471.3
methoxy: COc1cccc(NC(=O)CS(C)(=O)=O)c1 | COc1[c]c(NC(=O)CS(C)(=O)=O)ccc1 + [H] | 472.1
aminomethyl: CS(=O)(=O)CC(=O)Nc1cccc(CN)c1 | CS(=O)(=O)CC(=O)Nc1[c]c(CN)ccc1 + [H] | 472.3
ethyl: CCc1cccc(NC(=O)CS(C)(=O)=O)c1 | CCc1[c]c(NC(=O)CS(C)(=O)=O)ccc1 + [H] | 473.6
mercapto: CS(=O)(=O)CC(=O)Nc1cccc(S)c1 | CS(=O)(=O)CC(=O)Nc1[c]c(S)ccc1 + [H] | 473.6
cyclopropyl: CS(=O)(=O)CC(=O)Nc1cccc(C2CC2)c1 | CS(=O)(=O)CC(=O)Nc1[c]c(C2CC2)ccc1 + [H] | 473.9
methyl: Cc1cccc(NC(=O)CS(C)(=O)=O)c1 | Cc1[c]c(NC(=O)CS(C)(=O)=O)ccc1 + [H] | 473.9
hydroxymethyl: CS(=O)(=O)CC(=O)Nc1cccc(CO)c1 | CS(=O)(=O)CC(=O)Nc1[c]c(CO)ccc1 + [H] | 474.0
acetamido: CC(=O)Nc1cccc(NC(=O)CS(C)(=O)=O)c1 | CC(=O)Nc1[c]c(NC(=O)CS(C)(=O)=O)ccc1 + [H] | 474.6
H: CS(=O)(=O)CC(=O)Nc1ccccc1 | CS(=O)(=O)CC(=O)Nc1[c]cccc1 + [H] | 474.8
hydroxy: CS(=O)(=O)CC(=O)Nc1cccc(O)c1 | CS(=O)(=O)CC(=O)Nc1[c]c(O)ccc1 + [H] | 475.9
amino: CS(=O)(=O)CC(=O)Nc1cccc(N)c1 | CS(=O)(=O)CC(=O)Nc1[c]c(N)ccc1 + [H] | 476.4
methylsulfonyl: CS(=O)(=O)CC(=O)Nc1cccc(S(C)(=O)=O)c1 | CS(=O)(=O)CC(=O)Nc1[c]c(S(C)(=O)=O)ccc1 + [H] | 476.5
formyl: CS(=O)(=O)CC(=O)Nc1cccc(C=O)c1 | CS(=O)(=O)CC(=O)Nc1[c]c(C=O)ccc1 + [H] | 476.7
bromo: CS(=O)(=O)CC(=O)Nc1cccc(Br)c1 | CS(=O)(=O)CC(=O)Nc1[c]c(Br)ccc1 + [H] | 478.8
trifluoromethyl: CS(=O)(=O)CC(=O)Nc1cccc(C(F)(F)F)c1 | CS(=O)(=O)CC(=O)Nc1[c]c(C(F)(F)F)ccc1 + [H] | 479.6
methoxycarbonyl: COC(=O)c1cccc(NC(=O)CS(C)(=O)=O)c1 | COC(=O)c1[c]c(NC(=O)CS(C)(=O)=O)ccc1 + [H] | 480.0
ethynyl: C#Cc1cccc(NC(=O)CS(C)(=O)=O)c1 | C#Cc1[c]c(NC(=O)CS(C)(=O)=O)ccc1 + [H] | 480.3
carboxy: CS(=O)(=O)CC(=O)Nc1cccc(C(=O)O)c1 | CS(=O)(=O)CC(=O)Nc1[c]c(C(=O)O)ccc1 + [H] | 480.7
chloro: CS(=O)(=O)CC(=O)Nc1cccc(Cl)c1 | CS(=O)(=O)CC(=O)Nc1[c]c(Cl)ccc1 + [H] | 481.0
cyano: CS(=O)(=O)CC(=O)Nc1cccc(C#N)c1 | CS(=O)(=O)CC(=O)Nc1[c]c(C#N)ccc1 + [H] | 481.1
acetoxy: CC(=O)Oc1cccc(NC(=O)CS(C)(=O)=O)c1 | CC(=O)Oc1[c]c(NC(=O)CS(C)(=O)=O)ccc1 + [H] | 482.2
fluoro: CS(=O)(=O)CC(=O)Nc1cccc(F)c1 | CS(=O)(=O)CC(=O)Nc1[c]c(F)ccc1 + [H] | 484.5
nitro: CS(=O)(=O)CC(=O)Nc1cccc([N+](=O)[O-])c1 | CS(=O)(=O)CC(=O)Nc1[c]c([N+](=O)[O-])ccc1 + [H] | 486.2